Geometry of [O-][N+]#CCCO, C3H5NO2, computed (gas phase, Å, at the energy minimum)

11
C3H5NO2
H -0.820 -1.942 0.650
O 0.958 -1.117 1.080
C -0.381 -0.948 0.676
C -0.491 -0.332 -0.718
N 0.606 2.043 -0.617
H 1.339 -0.254 1.255
H -0.942 -0.344 1.393
C 0.063 1.025 -0.747
O 1.149 3.122 -0.516
H 0.055 -0.951 -1.429
H -1.536 -0.302 -1.028

Rotational constants (GHz): 8.451, 1.855, 1.598